Calculated proton affinities of C1CNCCSC1 (gas phase, 298.15 K, machine-learned potential, ±0.4 kcal/mol):

| ion formed | atom | proton affinity (kcal/mol) |
| --- | --- | --- |
| C1C[NH2+]CCSC1 | N | 229.9 |
| C1CNCC[SH+]C1 | S | 212.0 |